# Conformers (calculated, isolated molecules, atoms numbered as in the SMILES, hydrogens last, ±0.1 kcal/mol)

## C[P@](CN)c1nc2nc(C#C[C@H]3CC[C@H](C(=O)O)CO3)ccc2[nH]1

conformer: shape | energy above the lowest (kcal/mol)
- 1: C1-P2-C3-N4 -173°; P2-C3-N4-H30 -178°; C1-P2-C5-N6 -40°; C14-C15-C16-O17 -109°; C15-C16-O18-H38 -179°; C11 on C12 equatorial; C16 on C15 equatorial; hydrogen bond N24-H···N4 2.14 Å | 0.00
- 2: C1-P2-C3-N4 -43°; P2-C3-N4-H30 169°; C1-P2-C5-N6 107°; C14-C15-C16-O17 6°; C15-C16-O18-H38 -179°; C11 on C12 axial; C16 on C15 axial; hydrogen bond N4-H···N6 2.25 Å | 1.04
- 3: C1-P2-C3-N4 -47°; P2-C3-N4-H30 65°; C1-P2-C5-N6 -97°; C14-C15-C16-O17 -160°; C15-C16-O18-H38 177°; C11 on C12 axial; C16 on C15 axial; hydrogen bond N24-H···N4 2.02 Å | 1.31
- 4: C1-P2-C3-N4 -171°; P2-C3-N4-H30 67°; C1-P2-C5-N6 105°; C14-C15-C16-O17 6°; C15-C16-O18-H38 -179°; C11 on C12 axial; C16 on C15 axial | 2.19
- 5: C1-P2-C3-N4 75°; P2-C3-N4-H30 73°; C1-P2-C5-N6 48°; C14-C15-C16-O17 5°; C15-C16-O18-H38 -179°; C11 on C12 axial; C16 on C15 axial | 2.42

## C[P@](CN)c1nc2nc(C#C[C@H]3CC[C@@H](C(=O)O)CO3)ccc2[nH]1

- 1: C1-P2-C3-N4 -172°; P2-C3-N4-H30 -179°; C1-P2-C5-N6 -40°; C14-C15-C16-O17 -86°; C15-C16-O18-H38 -2°; C11 on C12 equatorial; C16 on C15 axial; hydrogen bond O18-H···O20 1.85 Å; hydrogen bond N24-H···N4 2.13 Å | 0.00
- 2: C1-P2-C3-N4 -170°; P2-C3-N4-H30 -52°; C1-P2-C5-N6 99°; C14-C15-C16-O17 115°; C15-C16-O18-H38 179°; C11 on C12 axial; C16 on C15 equatorial | 0.25
- 3: C1-P2-C3-N4 -43°; P2-C3-N4-H30 -47°; C1-P2-C5-N6 40°; C14-C15-C16-O17 -7°; C15-C16-O18-H38 -180°; C11 on C12 equatorial; C16 on C15 axial | 1.05
- 4: C1-P2-C3-N4 -48°; P2-C3-N4-H30 65°; C1-P2-C5-N6 -96°; C14-C15-C16-O17 167°; C15-C16-O18-H38 -179°; C11 on C12 equatorial; C16 on C15 axial; hydrogen bond N24-H···N4 2.02 Å | 1.65
- 5: C1-P2-C3-N4 -44°; P2-C3-N4-H30 -75°; C1-P2-C5-N6 114°; C14-C15-C16-O17 1°; C15-C16-O18-H38 -179°; hydrogen bond N4-H···N6 2.27 Å | 4.22

## C[P@](CN)c1nc2nc(C#C[C@@H]3CC[C@@H](C(=O)O)CO3)ccc2[nH]1

- 1: C1-P2-C3-N4 -173°; P2-C3-N4-H30 -61°; C1-P2-C5-N6 -40°; C14-C15-C16-O17 158°; C15-C16-O18-H38 -177°; C11 on C12 axial; C16 on C15 axial; hydrogen bond N24-H···N4 2.13 Å | 0.00
- 2: C1-P2-C3-N4 -42°; P2-C3-N4-H30 71°; C1-P2-C5-N6 38°; C14-C15-C16-O17 -3°; C15-C16-O18-H38 179°; C11 on C12 axial; C16 on C15 axial | 1.23
- 3: C1-P2-C3-N4 75°; P2-C3-N4-H30 -170°; C1-P2-C5-N6 39°; C14-C15-C16-O17 -5°; C15-C16-O18-H38 179°; C11 on C12 axial; C16 on C15 axial | 2.99
- 4: C1-P2-C3-N4 -42°; P2-C3-N4-H30 -46°; C1-P2-C5-N6 41°; C14-C15-C16-O17 109°; C15-C16-O18-H38 179°; C11 on C12 equatorial; C16 on C15 equatorial | 3.30
- 5: C1-P2-C3-N4 -175°; P2-C3-N4-H30 61°; C1-P2-C5-N6 134°; C14-C15-C16-O17 160°; C15-C16-O18-H38 -177°; C11 on C12 axial; C16 on C15 axial | 3.35

## C[P@](C/N=C\[C@@H]1CN1)c1cnnn1C(N)=O

- 1: C1-P2-C3-N4 -53°; P2-C3-N4-C5 -107°; N4-C5-C6-C7 -151°; C1-P2-C9-C10 -10°; N12-N13-C14-N15 2° | 0.00
- 2: C1-P2-C3-N4 70°; P2-C3-N4-C5 82°; N4-C5-C6-C7 -149°; C1-P2-C9-C10 -9°; N12-N13-C14-N15 -5° | 0.74
- 3: C1-P2-C3-N4 -47°; P2-C3-N4-C5 99°; N4-C5-C6-C7 -135°; C1-P2-C9-C10 107°; N12-N13-C14-N15 8° | 2.14
- 4: C1-P2-C3-N4 -148°; P2-C3-N4-C5 -98°; N4-C5-C6-C7 131°; C1-P2-C9-C10 2°; N12-N13-C14-N15 5° | 4.09

## C[P@](C/N=C/C1CNCNC1)c1cccc2ncnnc12

- 1: C1-P2-C3-N4 -58°; P2-C3-N4-C5 -112°; N4-C5-C6-C7 -104°; C1-P2-C12-C13 -16°; C5 on C6 axial | 0.00
- 2: C1-P2-C3-N4 -63°; P2-C3-N4-C5 -116°; N4-C5-C6-C7 -55°; C1-P2-C12-C13 -18°; C5 on C6 equatorial | 0.57
- 3: C1-P2-C3-N4 -159°; P2-C3-N4-C5 117°; N4-C5-C6-C7 -140°; C1-P2-C12-C13 -128°; C5 on C6 axial | 0.95
- 4: C1-P2-C3-N4 67°; P2-C3-N4-C5 113°; N4-C5-C6-C7 -137°; C1-P2-C12-C13 -14°; C5 on C6 axial | 3.56
- 5: C1-P2-C3-N4 -153°; P2-C3-N4-C5 -105°; N4-C5-C6-C7 -8°; C1-P2-C12-C13 -128°; C5 on C6 equatorial | 3.57